Computed positions (Å) and forces (eV/Å, ±0.009), distorted molecules. Atoms in the order of the SMILES, hydrogens last

# O=C[C@@H](/C=C/OC(F)(F)F)c1cccs1

Energy above the relaxed shape: 1.497 eV

22
positions, forces
O 0.671 -2.943 -1.537 -0.015 0.014 -0.001
C 0.260 -1.920 -2.019 0.014 -0.040 0.006
C -0.601 -0.907 -1.278 0.007 0.021 -0.007
C -0.943 -1.383 0.103 -0.042 -0.034 0.100
C -0.813 -0.629 1.184 0.111 0.180 -0.376
O -1.196 -1.140 2.416 1.182 0.599 1.020
C -0.865 -0.387 3.480 1.140 0.007 0.103
F -1.419 0.827 3.432 1.373 -0.667 0.120
F 0.849 -0.151 3.611 -4.985 -0.615 -0.409
F -1.292 -1.002 4.564 1.199 0.566 -0.621
C 0.091 0.425 -1.337 -0.027 -0.014 0.000
C 1.396 0.698 -1.025 0.047 0.008 0.002
C 1.720 2.075 -1.172 0.013 -0.024 0.018
C 0.654 2.818 -1.592 -0.013 0.008 -0.016
S -0.738 1.850 -1.814 -0.015 0.020 -0.001
H 0.495 -1.639 -3.060 0.000 0.012 0.004
H -1.523 -0.838 -1.868 -0.012 0.001 0.003
H -1.314 -2.394 0.202 0.013 -0.011 -0.004
H -0.437 0.383 1.188 0.023 -0.037 0.050
H 2.092 -0.059 -0.692 -0.009 0.014 0.004
H 2.695 2.491 -0.974 -0.008 -0.004 0.001
H 0.615 3.876 -1.785 0.001 -0.005 0.001

# COC(=O)[C@@H](O)C(=O)Cc1ccc(Cl)cc1

Energy above the relaxed shape: 1.298 eV

27
positions, forces
C -0.481 -2.279 -1.508 0.325 -1.039 2.173
O 0.558 -1.302 -1.509 -1.089 0.626 -0.328
C 0.069 -0.070 -1.821 8.723 -1.861 1.443
O -0.983 0.241 -2.100 -6.205 1.347 -1.416
C 1.320 0.953 -1.854 -4.298 0.267 0.379
O 0.660 2.187 -2.020 -0.492 0.693 -0.600
C 2.040 0.967 -0.561 1.781 -0.552 -0.732
O 3.146 0.444 -0.562 -0.619 0.326 0.849
C 1.403 1.655 0.603 0.615 0.666 1.080
C 0.312 0.846 1.198 -1.368 -2.411 0.535
C -1.045 1.203 1.101 2.268 2.281 -1.539
C -2.034 0.355 1.471 -0.665 -1.033 1.372
C -1.751 -0.841 2.091 -0.055 0.383 -0.498
Cl -3.092 -1.830 2.608 0.670 0.068 -0.031
C -0.415 -1.202 2.211 -2.130 -3.886 1.623
C 0.587 -0.489 1.768 0.977 5.790 -2.314
H -0.915 -2.407 -2.451 -0.734 0.174 -1.344
H -0.054 -3.241 -1.213 0.352 0.310 -0.142
H -1.217 -2.061 -0.722 0.020 0.250 -0.488
H 1.939 0.713 -2.676 0.846 -0.358 -0.703
H -0.278 2.031 -2.299 1.235 -0.068 0.339
H 2.172 1.800 1.353 0.384 -0.201 0.106
H 1.082 2.667 0.367 -0.252 -0.209 -0.418
H -1.260 2.201 0.621 0.001 -1.244 0.642
H -3.045 0.609 1.472 -1.460 0.712 -0.478
H -0.192 -2.181 2.611 -0.092 -0.097 0.256
H 1.605 -0.712 1.825 1.261 -0.932 0.234